Geometry and vibrations (calculated, gas phase, Å, at the energy minimum)

**C=C(CO/C=C/c1ccccc1)C(C)=O, C13H14O2**

29
C=C(CO/C=C/c1ccccc1)C(C)=O C13H14O2
C -1.09 -0.39 -1.16
H 2.76 -1.12 1.96
C 3.56 0.30 3.34
H 4.21 1.93 4.59
C 2.58 2.49 3.30
C 3.52 1.61 3.82
C 0.75 0.37 0.81
C 1.69 2.07 2.32
C -3.61 -0.68 -4.13
C -2.67 -0.13 -3.09
H -0.30 0.14 -1.70
H -1.64 0.35 -0.58
O -2.43 1.06 -3.01
H -3.12 -1.44 -4.73
O -0.51 -1.36 -0.31
C 2.68 -0.11 2.35
H -4.48 -1.14 -3.65
H -3.94 0.14 -4.76
H 4.30 -0.39 3.72
H 0.75 -1.72 1.20
H 2.54 3.51 3.66
C 0.37 -0.90 0.61
C -2.24 -2.38 -2.14
H -2.91 -2.82 -2.85
C -2.01 -1.06 -2.13
H -1.75 -3.03 -1.43
H 0.31 1.17 0.23
H 0.96 2.77 1.92
C 1.72 0.76 1.83

Vibrational wavenumbers, cm⁻¹: 25, 34, 53, 69, 89, 129, 140, 150, 200, 255, 282, 324, 343, 368, 410, 419, 462, 518, 538, 583, 591, 628, 668, 705, 733, 760, 799, 832, 854, 885, 926, 945, 957, 967, 985, 991, 1002, 1017, 1029, 1040, 1051, 1063, 1100, 1153, 1172, 1202, 1203, 1266, 1271, 1310, 1334, 1341, 1361, 1370, 1399, 1435, 1450, 1481, 1483, 1488, 1502, 1533, 1624, 1652, 1685, 1698, 1732, 3025, 3053, 3064, 3127, 3167, 3170, 3173, 3178, 3188, 3193, 3196, 3206, 3208, 3264
Zero-point energy: 623.7 kJ/mol
Entropy at 298.15 K (vibrations below 60 cm^-1 counted as 60): 510.2 J/(mol K)
Rotational constants (GHz): 1.976, 0.196, 0.180

**COC(=O)[C@H](C=O)/C=C/[SiH3], C6H10O3Si**

20
COC(=O)[C@H](C=O)/C=C/[SiH3] C6H10O3Si
H -0.05 -1.13 1.22
C -0.97 0.32 -0.08
C -0.15 -0.92 0.16
Si -2.63 2.50 0.54
O -1.35 -2.99 0.12
H -1.01 0.66 -1.11
O 1.36 -0.59 -1.68
H 4.20 -0.70 0.66
C 1.21 -0.75 -0.50
H -2.10 3.66 1.28
H -1.54 0.60 1.90
H -4.03 2.29 0.96
H 3.59 0.32 -0.67
O 2.20 -0.81 0.39
H -0.89 -2.05 -1.61
H -2.58 2.77 -0.91
C -1.62 0.98 0.89
H 3.71 -1.43 -0.89
C -0.86 -2.09 -0.51
C 3.51 -0.64 -0.17

Vibrational wavenumbers, cm⁻¹: 22, 44, 78, 90, 120, 141, 150, 166, 201, 268, 307, 319, 344, 458, 495, 629, 642, 735, 766, 807, 830, 916, 946, 955, 974, 1009, 1023, 1032, 1071, 1106, 1185, 1194, 1210, 1228, 1294, 1332, 1370, 1405, 1479, 1497, 1507, 1653, 1775, 1792, 2252, 2254, 2261, 2969, 3070, 3127, 3128, 3148, 3155, 3189
Zero-point energy: 389.5 kJ/mol
Entropy at 298.15 K (vibrations below 60 cm^-1 counted as 60): 467.1 J/(mol K)
Rotational constants (GHz): 1.444, 0.581, 0.463

**C=CCNC(=O)c1cccc(C(N)=O)c1, C11H12N2O2**

27
C=CCNC(=O)c1cccc(C(N)=O)c1 C11H12N2O2
C 1.38 2.48 2.82
C 1.19 -1.57 -2.49
H 0.22 2.89 4.53
H 2.34 2.17 2.43
O 1.57 2.15 -0.60
H -0.11 -3.24 -2.80
H -0.61 3.05 2.28
C 1.40 -0.38 -1.80
H -2.23 -3.46 -2.96
C -0.93 -1.85 -1.38
H 1.94 -1.93 -3.18
C 0.31 2.75 1.79
C 1.18 2.59 4.13
O -2.86 -2.35 -0.10
C 0.45 0.07 -0.88
C -2.21 -2.57 -1.10
H 2.29 0.21 -1.96
C 0.75 1.36 -0.17
H 1.97 2.39 4.84
H -3.51 -3.89 -1.90
N -2.59 -3.50 -2.02
H 0.63 3.54 1.12
C 0.03 -2.30 -2.28
H -0.44 0.81 1.39
N 0.04 1.58 0.97
C -0.71 -0.66 -0.68
H -1.48 -0.34 0.00

Vibrational wavenumbers, cm⁻¹: 19, 39, 51, 56, 91, 116, 145, 177, 234, 274, 332, 350, 360, 381, 413, 433, 440, 489, 504, 545, 564, 620, 658, 686, 695, 739, 775, 788, 835, 869, 931, 944, 945, 954, 996, 1010, 1017, 1026, 1056, 1095, 1118, 1136, 1173, 1183, 1194, 1282, 1308, 1314, 1322, 1346, 1378, 1385, 1461, 1466, 1478, 1515, 1560, 1625, 1637, 1654, 1694, 1732, 1757, 3066, 3124, 3142, 3166, 3185, 3201, 3202, 3216, 3237, 3599, 3645, 3731
Zero-point energy: 567.5 kJ/mol
Entropy at 298.15 K (vibrations below 60 cm^-1 counted as 60): 507.2 J/(mol K)
Rotational constants (GHz): 1.079, 0.294, 0.244

**CN1[C@H](F)CCC[C@@H]1O[C@H]1CCC[C@@]1(N)OC(=O)c1ccns1, C15H22FN3O3S**

45
CN1[C@H](F)CCC[C@@H]1O[C@H]1CCC[C@@]1(N)OC(=O)c1ccns1 C15H22FN3O3S
H -0.35 -2.99 2.77
C -2.34 -2.99 3.75
O -0.19 -2.26 0.19
O -2.19 -1.69 -0.68
C 1.57 -0.18 -2.30
C 1.97 -2.08 -0.80
H 0.76 -3.03 -2.74
H 2.18 -1.66 0.18
C -0.63 1.34 1.61
H -0.79 -2.45 -2.57
H -0.67 0.34 2.04
H 3.55 -0.80 -1.56
H -1.53 1.87 1.91
H -0.23 4.06 1.78
H -2.10 -3.31 4.75
C -0.62 1.22 0.10
H 0.08 2.14 -2.53
C 0.48 -1.92 -1.05
H -0.89 3.60 -2.25
H 0.36 4.36 -0.52
C -2.06 -2.41 1.56
H -1.55 0.77 -0.26
H 0.60 2.20 3.17
H 2.26 -3.13 -0.79
C 0.62 3.47 1.43
C -1.51 -2.09 0.23
H 1.53 4.02 1.67
S -3.72 -2.27 1.88
C -0.75 2.56 -1.95
H -0.59 -0.22 -1.90
H 1.29 -0.28 -3.35
C 2.62 -1.25 -1.91
H -1.66 2.01 -2.18
C 0.35 -0.42 -1.40
N -3.61 -2.74 3.45
C 0.51 3.38 -0.07
C -1.41 -2.83 2.70
O 0.46 0.34 -0.21
H 2.87 -1.88 -2.77
H 1.93 0.83 -2.13
N -0.52 2.52 -0.51
F 1.78 2.97 -0.58
N 0.03 -2.80 -2.09
H 1.50 1.55 1.81
C 0.60 2.10 2.09

Vibrational wavenumbers, cm⁻¹: 11, 20, 31, 34, 56, 75, 86, 108, 121, 148, 167, 179, 196, 208, 217, 238, 244, 246, 265, 313, 323, 359, 367, 410, 414, 434, 461, 466, 485, 493, 552, 599, 608, 637, 646, 668, 688, 703, 722, 767, 773, 788, 812, 815, 835, 852, 854, 869, 874, 898, 908, 916, 932, 946, 963, 978, 1010, 1032, 1040, 1054, 1063, 1072, 1091, 1102, 1108, 1127, 1132, 1142, 1159, 1164, 1190, 1208, 1217, 1223, 1245, 1259, 1277, 1283, 1303, 1309, 1315, 1331, 1332, 1348, 1351, 1359, 1367, 1386, 1395, 1400, 1402, 1407, 1430, 1446, 1450, 1476, 1482, 1484, 1486, 1492, 1496, 1503, 1521, 1531, 1557, 1643, 1754, 3020, 3043, 3046, 3053, 3056, 3058, 3067, 3074, 3074, 3088, 3093, 3101, 3106, 3110, 3113, 3120, 3128, 3135, 3210, 3245, 3538, 3642
Zero-point energy: 980.1 kJ/mol
Entropy at 298.15 K (vibrations below 60 cm^-1 counted as 60): 643.2 J/(mol K)
Rotational constants (GHz): 0.342, 0.182, 0.143

**C=CCOC=O, C4H6O2**

12
C=CCOC=O C4H6O2
O 1.48 0.14 0.18
C -1.85 1.09 0.06
C -0.92 0.17 -0.20
H 0.16 -1.20 1.04
C 0.18 -0.15 0.75
H 0.12 0.47 1.64
H -2.65 1.29 -0.64
H 2.92 -0.48 -1.03
H -0.95 -0.40 -1.12
C 1.94 -0.79 -0.66
O 1.39 -1.80 -0.97
H -1.83 1.66 0.97

Vibrational wavenumbers, cm⁻¹: 77, 101, 238, 295, 399, 451, 650, 782, 914, 956, 973, 992, 1028, 1046, 1193, 1208, 1309, 1320, 1391, 1405, 1465, 1494, 1697, 1784, 3078, 3081, 3146, 3148, 3185, 3242
Zero-point energy: 251.5 kJ/mol
Entropy at 298.15 K (vibrations below 60 cm^-1 counted as 60): 333.4 J/(mol K)
Rotational constants (GHz): 9.177, 2.143, 1.917

**CS(=O)(=O)CC(=O)OCC=O, C5H8O5S**

19
CS(=O)(=O)CC(=O)OCC=O C5H8O5S
H -0.18 2.52 -0.47
O -0.22 -1.51 0.70
H -0.14 -1.27 -1.69
C -0.28 2.44 -1.54
H -0.72 -2.51 2.37
C 0.18 -0.31 -1.28
S -0.99 0.88 -1.94
H 0.68 2.53 -2.04
H 1.34 -1.81 3.71
O -2.21 0.72 -1.21
C -0.17 -1.61 2.11
O 2.22 -1.74 1.90
H 1.17 -0.05 -1.65
C 1.25 -1.73 2.61
H -0.65 -0.75 2.58
O -0.97 0.71 -3.36
O 0.48 0.62 0.91
H -0.98 3.18 -1.93
C 0.18 -0.32 0.22

Vibrational wavenumbers, cm⁻¹: 24, 52, 77, 95, 153, 164, 194, 244, 270, 308, 319, 358, 395, 466, 505, 606, 679, 722, 744, 803, 828, 866, 910, 935, 985, 994, 1093, 1114, 1146, 1193, 1240, 1299, 1334, 1357, 1387, 1396, 1407, 1443, 1458, 1464, 1468, 1791, 1809, 2948, 3065, 3068, 3094, 3128, 3164, 3170, 3188
Zero-point energy: 364.4 kJ/mol
Entropy at 298.15 K (vibrations below 60 cm^-1 counted as 60): 452.9 J/(mol K)
Rotational constants (GHz): 2.521, 0.488, 0.477